Effects of one substituent (calculated, isolated molecules, 298.15 K, ±0.5 kcal/mol)

Addition of hydrogen cyanide to the carbonyl group with C#N:

substituent    molecule     product          reaction enthalpy (kcal/mol)
H              O=CCO        N#CC(O)CO        -13.5
fluoromethyl   O=C(CO)CF    N#CC(O)(CO)CF    -11.7
cyanomethyl    N#CCC(=O)CO  N#CCC(O)(C#N)CO  -11.3
ethyl          CCC(=O)CO    CCC(O)(C#N)CO    -11.2
methyl         CC(=O)CO     CC(O)(C#N)CO     -11.0
hydroxymethyl  O=C(CO)CO    N#CC(O)(CO)CO    -10.6
vinyl          C=CC(=O)CO   C=CC(O)(C#N)CO   -9.0

Deprotonation enthalpy:

substituent      molecule           product               deprotonation enthalpy (kcal/mol)
carbamoyl        NC(=O)CC(O)CS      NC(=O)CC([O-])CS      350.8
methylsulfonyl   CS(=O)(=O)CC(O)CS  CS(=O)(=O)CC([O-])CS  351.0
hydroxymethyl    OCCC(O)CS          [O-]C(CS)CCO          354.4
acetamido        CC(=O)NCC(O)CS     CC(=O)NCC([O-])CS     355.1
formyl           O=CCC(O)CS         O=CCC([O-])CS         360.5
methoxycarbonyl  COC(=O)CC(O)CS     COC(=O)CC([O-])CS     363.6